Proton affinities (calculated, gas phase, 298.15 K, ±2 kJ/mol)

**COC(=O)CN(C)C=O**

ion formed: atom, proton affinity (kJ/mol)
COC(=O)CN(C)C=[OH+]: O, 896.7

**C#Cc1ncccc1CC#N**

C#Cc1[nH+]cccc1CC#N: N, 912.5
C#Cc1ncccc1CC#[NH+]: N, 802.2

**CC(=O)CC(O)Br**

CC(=[OH+])CC(O)Br: O, 826.8